Calculated proton affinities of FC(F)C1CCC=C1Oc1ccccc1 (gas phase, 298.15 K, machine-learned potential, ±0.6 kcal/mol)

{"ion_formed": "FC(F)C1CCC=C1[OH+]c1ccccc1", "atom": "O", "proton_affinity_kcal_per_mol": 191.0}